Geometry and vibrations of C=C[C@@H]1CC[C@H]1C1CC1, C9H14, calculated (isolated molecules, Å, at the energy minimum):

23
C9H14
H -2.359 0.787 1.951
H 2.608 1.459 -0.829
H 1.551 -0.554 -1.895
H -2.026 0.065 -1.615
H 0.111 1.046 2.337
H -0.940 -1.053 1.041
C 2.736 0.505 -0.338
H 2.627 -1.642 -0.910
H 3.684 0.373 0.160
C -0.259 1.462 1.399
C -2.096 -1.970 -1.143
C -1.108 -0.223 0.351
H -1.870 -2.758 -0.436
H 0.155 1.183 -0.716
H -2.584 -2.252 -2.064
C 1.515 -0.120 0.276
H -0.047 2.528 1.373
C 2.104 -0.701 -0.979
C 0.206 0.596 0.207
C -1.699 0.991 1.111
H 1.675 -0.687 1.185
H -2.203 1.665 0.417
C -1.783 -0.700 -0.882

Frequencies (harmonic, cm-1): 53, 83, 106, 167, 204, 274, 324, 379, 425, 480, 607, 664, 770, 805, 813, 833, 903, 924, 931, 940, 949, 986, 995, 1020, 1021, 1048, 1072, 1109, 1114, 1135, 1147, 1201, 1216, 1223, 1232, 1252, 1257, 1267, 1272, 1315, 1323, 1348, 1446, 1468, 1474, 1487, 1508, 1519, 1690, 3021, 3046, 3058, 3058, 3115, 3125, 3128, 3141, 3143, 3144, 3148, 3227, 3234, 3240
Zero-point energy: 5.617 eV
Entropy at 298.15 K (vibrations below 60 cm^-1 counted as 60): 396.3 J/(mol K)
Rotational constants (GHz): 2.170, 1.255, 0.858